# Conformers (computed, isolated molecules, atoms numbered as in the SMILES, hydrogens last, from a machine-learned potential, ±0.1 kcal/mol)

## C=C[C@@H](O/C=C/Cl)[C@H]1CO1

{"conformer": "1", "shape": "C1-C2-C3-O4 -3°; C2-C3-O4-C5 -82°; C3-O4-C5-C6 9°; C2-C3-C8-C9 -33°", "relative_energy_kcal_per_mol": 0.00}
{"conformer": "2", "shape": "C1-C2-C3-O4 -3°; C2-C3-O4-C5 -166°; C3-O4-C5-C6 169°; C2-C3-C8-C9 89°", "relative_energy_kcal_per_mol": 0.24}
{"conformer": "3", "shape": "C1-C2-C3-O4 134°; C2-C3-O4-C5 -75°; C3-O4-C5-C6 1°; C2-C3-C8-C9 -137°", "relative_energy_kcal_per_mol": 0.50}

## C=C[C@@H](O/C=C\Cl)[C@H]1CO1

{"conformer": "1", "shape": "C1-C2-C3-O4 130°; C2-C3-O4-C5 -172°; C3-O4-C5-C6 -179°; C2-C3-C8-C9 89°", "relative_energy_kcal_per_mol": 0.00}
{"conformer": "2", "shape": "C1-C2-C3-O4 123°; C2-C3-O4-C5 -64°; C3-O4-C5-C6 -171°; C2-C3-C8-C9 -133°", "relative_energy_kcal_per_mol": 0.38}
{"conformer": "3", "shape": "C1-C2-C3-O4 3°; C2-C3-O4-C5 -156°; C3-O4-C5-C6 -167°; C2-C3-C8-C9 -26°", "relative_energy_kcal_per_mol": 0.94}
{"conformer": "4", "shape": "C1-C2-C3-O4 10°; C2-C3-O4-C5 69°; C3-O4-C5-C6 177°; C2-C3-C8-C9 -23°", "relative_energy_kcal_per_mol": 1.37}
{"conformer": "5", "shape": "C1-C2-C3-O4 110°; C2-C3-O4-C5 53°; C3-O4-C5-C6 177°; C2-C3-C8-C9 -141°", "relative_energy_kcal_per_mol": 1.53}

## C=C[C@@H](O/C=C/Cl)OC(F)(F)F

{"conformer": "1", "shape": "C1-C2-C3-O4 -132°; C2-C3-O4-C5 59°; C3-O4-C5-C6 172°; C2-C3-O8-C9 152°; C3-O8-C9-F10 -61°", "relative_energy_kcal_per_mol": 0.00}
{"conformer": "2", "shape": "C1-C2-C3-O4 127°; C2-C3-O4-C5 -171°; C3-O4-C5-C6 157°; C2-C3-O8-C9 108°; C3-O8-C9-F10 63°", "relative_energy_kcal_per_mol": 0.51}
{"conformer": "3", "shape": "C1-C2-C3-O4 9°; C2-C3-O4-C5 -168°; C3-O4-C5-C6 -164°; C2-C3-O8-C9 108°; C3-O8-C9-F10 61°", "relative_energy_kcal_per_mol": 0.68}
{"conformer": "4", "shape": "C1-C2-C3-O4 124°; C2-C3-O4-C5 -164°; C3-O4-C5-C6 -6°; C2-C3-O8-C9 89°; C3-O8-C9-F10 179°", "relative_energy_kcal_per_mol": 0.73}
{"conformer": "5", "shape": "C1-C2-C3-O4 112°; C2-C3-O4-C5 59°; C3-O4-C5-C6 -151°; C2-C3-O8-C9 152°; C3-O8-C9-F10 -61°", "relative_energy_kcal_per_mol": 0.80}

## C=C[C@@H](O/C=C\Cl)OC(F)(F)F

{"conformer": "1", "shape": "C1-C2-C3-O4 -132°; C2-C3-O4-C5 59°; C3-O4-C5-C6 178°; C2-C3-O8-C9 151°; C3-O8-C9-F10 59°", "relative_energy_kcal_per_mol": 0.00}
{"conformer": "2", "shape": "C1-C2-C3-O4 18°; C2-C3-O4-C5 65°; C3-O4-C5-C6 -164°; C2-C3-O8-C9 153°; C3-O8-C9-F10 -179°", "relative_energy_kcal_per_mol": 0.09}
{"conformer": "3", "shape": "C1-C2-C3-O4 7°; C2-C3-O4-C5 -170°; C3-O4-C5-C6 173°; C2-C3-O8-C9 107°; C3-O8-C9-F10 -178°", "relative_energy_kcal_per_mol": 0.41}
{"conformer": "4", "shape": "C1-C2-C3-O4 -126°; C2-C3-O4-C5 -169°; C3-O4-C5-C6 179°; C2-C3-O8-C9 111°; C3-O8-C9-F10 -58°", "relative_energy_kcal_per_mol": 0.74}
{"conformer": "5", "shape": "C1-C2-C3-O4 113°; C2-C3-O4-C5 61°; C3-O4-C5-C6 -162°; C2-C3-O8-C9 150°; C3-O8-C9-F10 59°", "relative_energy_kcal_per_mol": 1.05}